## Reaction enthalpies from bond strengths, calculated (gas phase, 298.15 K, bond dissociation enthalpies in kJ/mol, ±2 kJ/mol)

O=Cc1cocc1Br + N -> Nc1cocc1C=O + Br: ΔH -5.0 kJ/mol
  broken: C-Br in O=Cc1cocc1Br 361.0, N-H in N 448.6
  formed: C-N in Nc1cocc1C=O 449.9, Br-H in Br 364.7